# Electron affinities of radicals (calculated, isolated molecules, 298.15 K, machine-learned potential, ±2 kJ/mol)

radical	anion	electron affinity (kJ/mol)
[CH2]S(=O)(=O)C1CCCC(C(N)=O)N1	[CH2-]S(=O)(=O)C1CCCC(C(N)=O)N1	251.1
CS(=O)(=O)[C]1CCCC(C(N)=O)N1	CS(=O)(=O)[C-]1CCCC(C(N)=O)N1	150.2
CS(=O)(=O)C1CCCC(C([NH])=O)N1	CS(=O)(=O)C1CCCC(C([NH-])=O)N1	323.8
CS(=O)(=O)C1CCCC(C(N)=O)[N]1	CS(=O)(=O)C1CCCC(C(N)=O)[N-]1	219.1
COC1=Nc2ccc(N(C)C)cc2[N]1	COc1nc2ccc(N(C)C)cc2[n-]1	240.8
NC(CO)C(=O)[N]CBr	NC(CO)C(=O)[N-]CBr	365.9
[C]#Cc1cccc(NC(=O)CC#N)c1	[C-]#Cc1cccc(NC(=O)CC#N)c1	330.3
C#Cc1cccc([N]C(=O)CC#N)c1	C#Cc1cccc([N-]C(=O)CC#N)c1	326.5
C#Cc1cccc(NC(=O)[CH]C#N)c1	C#Cc1cccc(NC(=O)[CH-]C#N)c1	295.2